**Calculated geometry of O=C([C@H]1C[C@@H]1C(F)(F)CCC(F)F)[C@@H]1SCSC[C@@H]1OC(F)(F)F, C13H15F7O2S2 (isolated molecules, Å, at the energy minimum)**

39
C13H15F7O2S2
H -1.614 0.095 3.855
C 4.319 -0.027 -1.744
C -1.525 -0.406 1.809
F -1.257 -1.714 2.112
C 2.592 1.548 -3.144
S 3.142 -1.392 -1.664
C 0.781 -0.489 0.638
H -4.074 0.350 4.050
C 1.541 0.463 -3.002
H 0.560 -1.528 0.441
C -0.628 0.762 -3.869
H 1.031 -0.894 2.789
O 0.257 1.140 -2.941
C -3.801 -1.690 3.637
H -4.294 -0.081 2.359
H 5.307 -0.477 -1.672
F -2.349 -0.431 0.721
S 4.264 0.885 -3.293
H 0.823 -1.177 -1.855
H 1.757 0.700 2.217
C 1.039 -0.092 2.068
O 1.873 1.410 -0.244
F -1.749 1.429 -3.677
F -3.868 -2.496 2.550
F -4.973 -1.854 4.314
H 1.574 -0.184 -3.878
C 1.608 -0.425 -1.765
H -2.271 1.313 2.779
H -2.996 -2.054 4.276
H 2.407 2.083 -4.074
F -0.199 1.003 -5.114
H 4.168 0.646 -0.902
F -0.901 -0.550 -3.811
H 2.532 2.244 -2.313
H -0.374 1.320 1.143
C -0.251 0.285 1.431
C -3.665 -0.242 3.232
C -2.241 0.241 2.974
C 1.452 0.286 -0.434

Rotational constants (GHz): 0.336, 0.094, 0.081